Bonds broken and formed, computed (isolated molecules, 298.15 K, bond dissociation enthalpies in kJ/mol, from a machine-learned potential, ±2 kJ/mol)

C#Cc1ccc(N(C)C)cn1 + S -> C#CS + CN(C)c1cccnc1
Broken: C-C in C#Cc1ccc(N(C)C)cn1 564, S-H in S 380
Formed: C-S in C#CS 450, C-H in CN(C)c1cccnc1 453
ΔH = 944 - 903 = 41 kJ/mol